Bond lengths and angles (computed, gas phase, atoms numbered as in the SMILES, hydrogens last):

**COC(=O)O[C@H]1C[C@H](F)[C@H](O)[C@@H](P(C)C)[C@@H]1OC**

| bond | length (Å) |
| --- | --- |
| C1-O2 | 1.432 |
| O2-C3 | 1.328 |
| C3=O4 | 1.206 |
| C3-O5 | 1.333 |
| O5-C6 | 1.444 |
| C6-C7 | 1.515 |
| C7-C8 | 1.512 |
| C8-F9 | 1.386 |
| C8-C10 | 1.522 |
| C10-O11 | 1.414 |
| C10-C12 | 1.536 |
| C12-P13 | 1.872 |
| P13-C14 | 1.840 |
| P13-C15 | 1.839 |
| C12-C16 | 1.531 |
| C16-O17 | 1.428 |
| O17-C18 | 1.418 |
| C16-C6 | 1.531 |
| C1-H19 | 1.086 |
| C1-H20 | 1.083 |
| C1-H21 | 1.087 |
| C6-H22 | 1.088 |
| C7-H23 | 1.089 |
| C7-H24 | 1.090 |
| C8-H25 | 1.092 |
| C10-H26 | 1.092 |
| O11-H27 | 0.963 |
| C12-H28 | 1.095 |
| C14-H29 | 1.092 |
| C14-H30 | 1.090 |
| C14-H31 | 1.089 |
| C15-H32 | 1.089 |
| C15-H33 | 1.090 |
| C15-H34 | 1.091 |
| C16-H35 | 1.092 |
| C18-H36 | 1.086 |
| C18-H37 | 1.091 |
| C18-H38 | 1.092 |

| angle | value (degrees) |
| --- | --- |
| C1-O2-C3 | 113.9 |
| O2-C3-O4 | 125.8 |
| O2-C3-O5 | 108.1 |
| O4-C3-O5 | 126.1 |
| C3-O5-C6 | 115.2 |
| O5-C6-C7 | 107.0 |
| O5-C6-C16 | 109.6 |
| C7-C6-C16 | 112.3 |
| C6-C7-C8 | 111.0 |
| C7-C8-F9 | 108.9 |
| C7-C8-C10 | 111.7 |
| F9-C8-C10 | 109.4 |
| C8-C10-O11 | 111.9 |
| C8-C10-C12 | 109.3 |

**COC(=O)O[C@H]1C[C@H](F)[C@@H](O)[C@@H](P(C)C)[C@@H]1OC**

| bond | length (Å) |
| --- | --- |
| C1-O2 | 1.431 |
| O2-C3 | 1.333 |
| C3=O4 | 1.203 |
| C3-O5 | 1.332 |
| O5-C6 | 1.441 |
| C6-C7 | 1.518 |
| C7-C8 | 1.510 |
| C8-F9 | 1.395 |
| C8-C10 | 1.521 |
| C10-O11 | 1.421 |
| C10-C12 | 1.531 |
| C12-P13 | 1.865 |
| P13-C14 | 1.833 |
| P13-C15 | 1.839 |
| C12-C16 | 1.530 |
| C16-O17 | 1.414 |
| O17-C18 | 1.417 |
| C16-C6 | 1.519 |
| C1-H19 | 1.086 |
| C1-H20 | 1.086 |
| C1-H21 | 1.084 |
| C6-H22 | 1.089 |
| C7-H23 | 1.091 |
| C7-H24 | 1.089 |
| C8-H25 | 1.090 |
| C10-H26 | 1.093 |
| O11-H27 | 0.963 |
| C12-H28 | 1.095 |
| C14-H29 | 1.091 |
| C14-H30 | 1.085 |
| C14-H31 | 1.090 |
| C15-H32 | 1.089 |
| C15-H33 | 1.090 |
| C15-H34 | 1.091 |
| C16-H35 | 1.096 |
| C18-H36 | 1.094 |
| C18-H37 | 1.087 |
| C18-H38 | 1.090 |

| angle | value (degrees) |
| --- | --- |
| C1-O2-C3 | 113.7 |
| O2-C3-O4 | 125.8 |
| O2-C3-O5 | 107.7 |
| O4-C3-O5 | 126.5 |
| C3-O5-C6 | 115.5 |
| O5-C6-C7 | 109.4 |
| O5-C6-C16 | 106.3 |
| C7-C6-C16 | 112.0 |
| C6-C7-C8 | 111.3 |
| C7-C8-F9 | 109.3 |
| C7-C8-C10 | 112.7 |
| F9-C8-C10 | 107.1 |
| C8-C10-O11 | 105.3 |
| C8-C10-C12 | 111.5 |

**COC(=O)O[C@H]1C[C@H](O)C[C@]1(O)OC**

| bond | length (Å) |
| --- | --- |
| C1-O2 | 1.432 |
| O2-C3 | 1.330 |
| C3=O4 | 1.202 |
| C3-O5 | 1.333 |
| O5-C6 | 1.431 |
| C6-C7 | 1.516 |
| C7-C8 | 1.529 |
| C8-O9 | 1.426 |
| C8-C10 | 1.536 |
| C10-C11 | 1.535 |
| C11-O12 | 1.406 |
| C11-O13 | 1.398 |
| O13-C14 | 1.418 |
| C11-C6 | 1.529 |
| C1-H15 | 1.086 |
| C1-H16 | 1.086 |
| C1-H17 | 1.083 |
| C6-H18 | 1.087 |
| C7-H19 | 1.091 |
| C7-H20 | 1.088 |
| C8-H21 | 1.091 |
| O9-H22 | 0.959 |
| C10-H23 | 1.087 |
| C10-H24 | 1.087 |
| O12-H25 | 0.964 |
| C14-H26 | 1.092 |
| C14-H27 | 1.085 |
| C14-H28 | 1.089 |

| angle | value (degrees) |
| --- | --- |
| C1-O2-C3 | 113.7 |
| O2-C3-O4 | 126.0 |
| O2-C3-O5 | 107.9 |
| O4-C3-O5 | 126.1 |
| C3-O5-C6 | 115.2 |
| O5-C6-C7 | 114.2 |
| O5-C6-C11 | 107.8 |
| C7-C6-C11 | 103.5 |
| C6-C7-C8 | 102.3 |
| C7-C8-O9 | 111.2 |
| C7-C8-C10 | 105.3 |
| O9-C8-C10 | 106.4 |
| C8-C10-C11 | 106.3 |
| C10-C11-O12 | 107.2 |